Vibrations, calculated (isolated molecules, harmonic)

CC(=O)N[C@@H]1CSCN[C@@H]1[N+](=O)[O-], C6H11N3O3S

Vibrational wavenumbers, cm⁻¹: 19, 37, 48, 80, 100, 110, 196, 240, 255, 281, 324, 346, 386, 436, 456, 505, 533, 545, 605, 633, 669, 690, 775, 784, 808, 861, 888, 925, 983, 1000, 1014, 1034, 1061, 1144, 1156, 1174, 1212, 1247, 1267, 1286, 1302, 1324, 1356, 1382, 1396, 1404, 1415, 1477, 1482, 1495, 1497, 1509, 1535, 1601, 1750, 2994, 3056, 3066, 3100, 3113, 3128, 3129, 3134, 3165, 3554, 3640
Zero-point energy: 5.153 eV
Entropy at 298.15 K (vibrations below 60 cm^-1 counted as 60): 481.5 J/(mol K)
Rotational constants (GHz): 1.012, 0.533, 0.432

CC(=O)N[C@@H]1CSc2cnn(Cc3nsc4c3SCS4)c21, C12H12N4OS4

Vibrational wavenumbers, cm⁻¹: 27, 51, 52, 73, 83, 96, 108, 112, 123, 157, 169, 192, 209, 228, 254, 275, 295, 336, 342, 374, 393, 414, 430, 458, 463, 504, 527, 548, 567, 602, 627, 643, 647, 684, 694, 699, 711, 727, 788, 813, 837, 848, 854, 883, 885, 980, 989, 993, 1014, 1028, 1051, 1062, 1099, 1108, 1126, 1135, 1190, 1201, 1221, 1250, 1254, 1272, 1318, 1322, 1352, 1362, 1375, 1377, 1408, 1436, 1456, 1460, 1469, 1476, 1487, 1492, 1508, 1540, 1551, 1561, 1718, 3053, 3055, 3071, 3079, 3092, 3139, 3143, 3147, 3149, 3160, 3265, 3640
Zero-point energy: 6.474 eV
Entropy at 298.15 K (vibrations below 60 cm^-1 counted as 60): 602.9 J/(mol K)
Rotational constants (GHz): 0.392, 0.192, 0.169